Reaction energies, computed (isolated molecules, 298.15 K, ±0.9 kcal/mol)

reaction: type, reaction enthalpy (kcal/mol), Gibbs energy of reaction (kcal/mol), log10 K
N#CCNC(=O)CCc1ccccc1 + nitric acid (O[N+](=O)[O-]) ⇌ N#CCNC(=O)CCc1ccc([N+](=O)[O-])cc1 + water (O): nitration of the aromatic ring with nitric acid, -30.3, -28.8, 21.1